**Bonds broken and formed (computed, gas phase, 298.15 K, bond dissociation enthalpies in kJ/mol, from a machine-learned potential, ±1.9 kJ/mol)**

CC(=O)C(C)CN + Cl (hydrogen chloride) → CCl (chloromethane) + CC(=O)CCN
Broken: C-C in CC(=O)C(C)CN 344, Cl-H in Cl (hydrogen chloride) 431
Formed: C-Cl in CCl (chloromethane) 350, C-H in CC(=O)CCN 392
ΔH = 775 - 742 = 33 kJ/mol